Enthalpies of isomers (calculated, isolated molecules, 298.15 K)

C18H30ClNO3S (±1.4 kJ/mol)

| isomer | relative enthalpy (kJ/mol) |
| --- | --- |
| CCO[C@@H]1CC[C@@H](/N=C\[C@@H]2O[C@H]2Cl)O[C@@]2(CC)CSC[C@H](C)[C@@H]2C1 | 36.0 |
| CCO[C@@H]1CC[C@@H](/N=C/[C@@H]2O[C@H]2Cl)O[C@@]2(CC)CSC[C@@H](C)[C@@H]2C1 | 11.2 |
| CCO[C@@H]1CC[C@@H](/N=C/[C@@H]2O[C@H]2Cl)O[C@]2(CC)CSC[C@H](C)[C@@H]2C1 | 4.5 |
| CCO[C@@H]1CC[C@@H](/N=C\[C@@H]2O[C@H]2Cl)O[C@@]2(CC)CSC[C@@H](C)[C@H]2C1 | 0.0 |

C12H15F3N2 (±1.1 kJ/mol)

| isomer | relative enthalpy (kJ/mol) |
| --- | --- |
| C=C[C@@H](NN)[C@H](C)c1ccc(F)cc1C(F)F | 0.4 |
| C=C[C@@H](NN)[C@@H](C)c1ccc(F)cc1C(F)F | 0.0 |

C11H23NO (±2 kJ/mol)

| isomer | relative enthalpy (kJ/mol) |
| --- | --- |
| CC[C@@]1(C(C)(C)C)CCC[C@H]1NO | 223.6 |
| CC[C@@H]1CC[C@@H](N(C)C)C[C@@H]1OC | 144.0 |
| CC(C)[C@@H]1CCC[C@@H](C)N1CCO | 102.4 |
| CO/C(CC(C)(C)C)=N/CC(C)C | 92.8 |
| CN[C@@H]1C[C@@H](C)[C@H](O)[C@]1(C)C(C)C | 89.1 |
| CC(=O)NCCCCCC(C)(C)C | 0.0 |

C9H17NO2 (±0.9 kJ/mol)

| isomer | relative enthalpy (kJ/mol) |
| --- | --- |
| CC(=O)N[C@@H]1C[C@H](C(C)C)CO1 | 3.5 |
| CC(=O)N[C@@H]1C[C@@H](C(C)C)CO1 | 0.0 |

C9H10O2 (±2 kJ/mol)

| isomer | relative enthalpy (kJ/mol) |
| --- | --- |
| C#CC[C@@H](C=O)/C=C/[C@H]1CO1 | 136.3 |
| C#CCC(=O)C(=O)C1CCC1 | 43.8 |
| C#C/C=C\[C@@H](C=O)CC(C)=O | 0.0 |

C4H6ClNO2 (±0.8 kJ/mol)

| isomer | relative enthalpy (kJ/mol) |
| --- | --- |
| O=[N+]([O-])C/C=C\CCl | 5.4 |
| O=[N+]([O-])C/C=C/CCl | 0.0 |

C15H28N3OP (±1.3 kJ/mol)

| isomer | relative enthalpy (kJ/mol) |
| --- | --- |
| CN[C@@H]1CCCC[C@@H](P(C)C)[C@@H]([C@H](C)c2ncno2)C1 | 15.2 |
| CN[C@@H]1CCCC[C@@H](P(C)C)[C@H]([C@H](C)c2ncno2)C1 | 9.5 |
| CN[C@@H]1CCCC[C@@H](P(C)C)[C@H]([C@@H](C)c2ncno2)C1 | 9.1 |
| CN[C@@H]1CCCC[C@@H](P(C)C)[C@@H]([C@@H](C)c2ncno2)C1 | 0.0 |

C5H6F2N2 (±1.7 kJ/mol)

| isomer | relative enthalpy (kJ/mol) |
| --- | --- |
| N#CC[N@@]1C[C@@H]1C(F)F | 97.7 |
| N#CC[C@@H]1N[C@H]1C(F)F | 65.5 |
| FC(F)N1C=CNC=C1 | 60.8 |
| N#CCC/N=C/C(F)F | 30.6 |
| FCc1cc(CF)[nH]n1 | 27.5 |
| N#CCCC(=N)C(F)F | 0.0 |